Computed conformers (isolated molecules, atoms numbered as in the SMILES, hydrogens last, ±0.4 kJ/mol)

**CCO[C@]12CCCC[C@H]1[C@H](C(=O)OB(O)O)CCS2**

conformer	shape	relative energy (kJ/mol)
1	C1-C2-O3-C4 -164°; C2-O3-C4-C5 -56°; C9-C10-C11-O12 -132°; C10-C11-O13-B14 -171°; C11-O13-B14-O15 176°; O3 on C4 equatorial; S19 on C4 axial; C10 on C9 equatorial; O3 on C4 axial; C5 on C4 equatorial; C8 on C9 axial; C11 on C10 axial; hydrogen bond O16-H···O12 1.87 Å	0.00
2	C1-C2-O3-C4 -164°; C2-O3-C4-C5 -56°; C9-C10-C11-O12 -132°; C10-C11-O13-B14 -170°; C11-O13-B14-O15 176°; O3 on C4 equatorial; S19 on C4 axial; C10 on C9 equatorial; O3 on C4 axial; C5 on C4 equatorial; C8 on C9 axial; C11 on C10 axial; hydrogen bond O16-H···O12 1.88 Å	4.92
3	C1-C2-O3-C4 -157°; C2-O3-C4-C5 -58°; C9-C10-C11-O12 -120°; C10-C11-O13-B14 -138°; C11-O13-B14-O15 -142°; O3 on C4 equatorial; S19 on C4 axial; C10 on C9 equatorial; O3 on C4 axial; C5 on C4 equatorial; C8 on C9 axial; C11 on C10 axial; hydrogen bond O16-H···O3 1.88 Å	15.42
4	C1-C2-O3-C4 177°; C2-O3-C4-C5 42°; C9-C10-C11-O12 46°; C10-C11-O13-B14 -176°; C11-O13-B14-O15 -179°; O3 on C4 equatorial; S19 on C4 axial; C10 on C9 equatorial; O3 on C4 axial; C5 on C4 equatorial; C8 on C9 axial; C11 on C10 axial; hydrogen bond O16-H···O12 1.86 Å	21.55

**CCO[C@]12CCCC[C@H]1[C@@H](C(=O)OB(O)O)CCS2**

conformer	shape	relative energy (kJ/mol)
1	C1-C2-O3-C4 177°; C2-O3-C4-C5 -62°; C9-C10-C11-O12 119°; C10-C11-O13-B14 178°; C11-O13-B14-O15 -1°; hydrogen bond O15-H···O12 1.89 Å	0.00
2	C1-C2-O3-C4 176°; C2-O3-C4-C5 -61°; C9-C10-C11-O12 -18°; C10-C11-O13-B14 178°; C11-O13-B14-O15 180°; hydrogen bond O16-H···O12 1.86 Å	0.15
3	C1-C2-O3-C4 178°; C2-O3-C4-C5 -62°; C9-C10-C11-O12 -62°; C10-C11-O13-B14 -177°; C11-O13-B14-O15 0°; hydrogen bond O15-H···O12 1.86 Å	0.69
4	C1-C2-O3-C4 -180°; C2-O3-C4-C5 -61°; C9-C10-C11-O12 -58°; C10-C11-O13-B14 180°; C11-O13-B14-O15 0°; hydrogen bond O15-H···O12 1.88 Å	6.08

**CCO[C@]12CCCC[C@@H]1[C@@H](C(=O)OB(O)O)CCS2**

conformer	shape	relative energy (kJ/mol)
1	C1-C2-O3-C4 -167°; C2-O3-C4-C5 -55°; C9-C10-C11-O12 -121°; C10-C11-O13-B14 179°; C11-O13-B14-O15 0°; hydrogen bond O15-H···O12 1.87 Å	0.00
2	C1-C2-O3-C4 -168°; C2-O3-C4-C5 -55°; C9-C10-C11-O12 26°; C10-C11-O13-B14 -177°; C11-O13-B14-O15 0°; hydrogen bond O15-H···O12 1.89 Å	2.53
3	C1-C2-O3-C4 -168°; C2-O3-C4-C5 -55°; C9-C10-C11-O12 -121°; C10-C11-O13-B14 179°; C11-O13-B14-O15 0°; hydrogen bond O15-H···O12 1.89 Å	6.50
4	C1-C2-O3-C4 -160°; C2-O3-C4-C5 -54°; C9-C10-C11-O12 29°; C10-C11-O13-B14 -176°; C11-O13-B14-O15 179°; hydrogen bond O16-H···O12 1.87 Å	9.65

**CCO[C@]12CCCC[C@H]1C[C@H](/C=N\O)C2**

conformer	shape	relative energy (kJ/mol)
1	C1-C2-O3-C4 -167°; C2-O3-C4-C5 -59°; C10-C11-C12-N13 73°; C12-N13-O14-H34 179°; O3 on C4 axial; C15 on C4 equatorial; C10 on C9 axial	0.00
2	C1-C2-O3-C4 -168°; C2-O3-C4-C5 -59°; C10-C11-C12-N13 140°; C12-N13-O14-H34 -179°; O3 on C4 axial; C15 on C4 equatorial; C10 on C9 axial	0.30
3	C1-C2-O3-C4 169°; C2-O3-C4-C5 168°; C10-C11-C12-N13 138°; C12-N13-O14-H34 -179°; O3 on C4 axial; C15 on C4 equatorial; C10 on C9 axial	4.31
4	C1-C2-O3-C4 -169°; C2-O3-C4-C5 -61°; C10-C11-C12-N13 -55°; C12-N13-O14-H34 -180°; O3 on C4 axial; C15 on C4 equatorial; C10 on C9 axial	4.52
5	C1-C2-O3-C4 -173°; C2-O3-C4-C5 -62°; C10-C11-C12-N13 109°; C12-N13-O14-H34 179°	11.05

**CCO[C@]12CCCC[C@H]1C[C@@H](/C=N/O)C2**

conformer	shape	relative energy (kJ/mol)
1	C1-C2-O3-C4 -167°; C2-O3-C4-C5 -60°; C10-C11-C12-N13 -119°; C12-N13-O14-H34 180°; O3 on C4 axial; C15 on C4 equatorial; C10 on C9 axial	0.00
2	C1-C2-O3-C4 -170°; C2-O3-C4-C5 -60°; C10-C11-C12-N13 -118°; C12-N13-O14-H34 180°; O3 on C4 axial; C15 on C4 equatorial; C10 on C9 axial	0.11

**CCO[C@]12CCCC[C@@H]1C[C@H](/C=N\O)C2**

conformer	shape	relative energy (kJ/mol)
1	C1-C2-O3-C4 -169°; C2-O3-C4-C5 -58°; C10-C11-C12-N13 168°; C12-N13-O14-H34 -178°; O3 on C4 axial; C15 on C4 equatorial; C10 on C9 equatorial	0.00
2	C1-C2-O3-C4 -169°; C2-O3-C4-C5 -55°; C10-C11-C12-N13 86°; C12-N13-O14-H34 179°; O3 on C4 axial; C15 on C4 equatorial; C10 on C9 equatorial	3.35